Conformers (computed, isolated molecules, atoms numbered as in the SMILES, hydrogens last, from a machine-learned potential, ±0.4 kJ/mol)

C[C@H]1CCCc2c1ccc(C(C)(C)C)c2F

{"conformer": "1", "shape": "C9-C10-C11-C12 0°", "relative_energy_kj_per_mol": 0.00}
{"conformer": "2", "shape": "C9-C10-C11-C12 1°", "relative_energy_kj_per_mol": 10.10}
{"conformer": "3", "shape": "C9-C10-C11-C12 -179°", "relative_energy_kj_per_mol": 11.04}
{"conformer": "4", "shape": "C9-C10-C11-C12 -178°", "relative_energy_kj_per_mol": 21.75}

CCCN(C)/C=C\C(F)F

{"conformer": "1", "shape": "C1-C2-C3-N4 -61°; C2-C3-N4-C5 -67°; C3-N4-C6-C7 -164°; C6-C7-C8-F9 -87°", "relative_energy_kj_per_mol": 0.00}
{"conformer": "2", "shape": "C1-C2-C3-N4 180°; C2-C3-N4-C5 -71°; C3-N4-C6-C7 -161°; C6-C7-C8-F9 -86°", "relative_energy_kj_per_mol": 1.05}
{"conformer": "3", "shape": "C1-C2-C3-N4 62°; C2-C3-N4-C5 77°; C3-N4-C6-C7 -175°; C6-C7-C8-F9 156°", "relative_energy_kj_per_mol": 3.46}
{"conformer": "4", "shape": "C1-C2-C3-N4 -179°; C2-C3-N4-C5 -71°; C3-N4-C6-C7 -157°; C6-C7-C8-F9 91°", "relative_energy_kj_per_mol": 4.06}
{"conformer": "5", "shape": "C1-C2-C3-N4 60°; C2-C3-N4-C5 -100°; C3-N4-C6-C7 179°; C6-C7-C8-F9 86°", "relative_energy_kj_per_mol": 6.30}

CC[Si](C)(C)[C@H](N)N(N)c1nnco1

{"conformer": "1", "shape": "C1-C2-Si3-C4 173°; C2-Si3-C6-N7 -78°; Si3-C6-N7-H27 -64°; Si3-C6-N8-N9 56°; C6-N8-N9-H29 -143°", "relative_energy_kj_per_mol": 0.00}
{"conformer": "2", "shape": "C1-C2-Si3-C4 -62°; C2-Si3-C6-N7 44°; Si3-C6-N7-H27 -67°; Si3-C6-N8-N9 60°; C6-N8-N9-H29 134°", "relative_energy_kj_per_mol": 3.26}
{"conformer": "3", "shape": "C1-C2-Si3-C4 177°; C2-Si3-C6-N7 174°; Si3-C6-N7-H27 -67°; Si3-C6-N8-N9 59°; C6-N8-N9-H29 -143°", "relative_energy_kj_per_mol": 6.67}
{"conformer": "4", "shape": "C1-C2-Si3-C4 -66°; C2-Si3-C6-N7 -91°; Si3-C6-N7-H27 -68°; Si3-C6-N8-N9 -155°; C6-N8-N9-H29 140°", "relative_energy_kj_per_mol": 7.48}
{"conformer": "5", "shape": "C1-C2-Si3-C4 -62°; C2-Si3-C6-N7 34°; Si3-C6-N7-H27 -68°; Si3-C6-N8-N9 -154°; C6-N8-N9-H29 134°", "relative_energy_kj_per_mol": 9.54}